Computed bond dissociation enthalpies (gas phase, 298.15 K, from a machine-learned potential, ±0.4 kcal/mol)

C#CCOB(O)O

bond: radicals formed | bond dissociation enthalpy (kcal/mol)
- C-C: [C]#C + [CH2]OB(O)O | 120.0
- C-O: C#C[CH2] + [O]B(O)O | 82.4
- B-O: C#CC[O] + O[B]O | 136.3
- B-O: C#CCO[B]O + [OH] | 148.8
- C-H: [C]#CCOB(O)O + [H] | 133.4
- C-H: C#C[CH]OB(O)O + [H] | 87.1
- O-H: C#CCOB([O])O + [H] | 120.2

C=CCCOB(O)O

- C-C: [CH]=C + [CH2]COB(O)O | 100.9
- C-C: [CH2]C=C + [CH2]OB(O)O | 73.3
- C-O: [CH2]CC=C + [O]B(O)O | 97.0
- B-O: C=CCC[O] + O[B]O | 135.8
- B-O: C=CCCO[B]O + [OH] | 148.5
- C-H: [CH]=CCCOB(O)O + [H] | 110.7
- C-H: C=[C]CCOB(O)O + [H] | 107.7
- C-H: C=C[CH]COB(O)O + [H] | 85.8
- C-H: C=CC[CH]OB(O)O + [H] | 97.0
- O-H: C=CCCOB([O])O + [H] | 119.4